Distorted molecules, calculated positions (Å) and forces (eV/Å, ±0.009). Atoms in the order of the SMILES, hydrogens last

C=CCC/N=C(/Cc1ccc(Cl)cc1)OC

Energy above the relaxed shape: 0.544 eV

32
positions, forces
C 3.069 1.095 0.687 0.161 0.102 -0.234
C 2.508 2.127 0.058 1.684 1.414 -2.770
C 1.208 2.758 0.451 0.084 0.162 -0.197
C 0.256 2.954 -0.729 0.000 -0.025 -0.018
N -0.074 1.691 -1.378 0.023 0.051 0.009
C -0.974 0.973 -0.851 -0.023 -0.043 0.002
C -1.304 -0.369 -1.446 -0.017 -0.005 -0.017
C -0.691 -1.509 -0.662 -0.029 0.021 -0.015
C 0.646 -1.446 -0.273 0.007 -0.015 0.012
C 1.232 -2.489 0.431 -0.023 -0.008 -0.002
C 0.470 -3.607 0.747 0.013 0.001 0.005
Cl 1.193 -4.910 1.631 -0.004 -0.003 -0.002
C -0.861 -3.696 0.367 -0.018 -0.008 0.001
C -1.434 -2.641 -0.336 0.004 -0.023 0.002
O -1.601 1.363 0.295 -0.001 -0.001 0.005
C -2.733 0.632 0.753 -0.005 0.017 -0.007
H 2.587 0.630 1.538 -0.040 0.037 -0.009
H 4.021 0.693 0.372 -0.011 -0.008 0.017
H 3.119 2.653 -0.966 -1.908 -1.630 3.188
H 0.721 2.159 1.222 0.040 -0.042 -0.003
H 1.406 3.745 0.882 -0.001 -0.017 -0.012
H -0.641 3.469 -0.381 -0.006 -0.003 0.012
H 0.742 3.582 -1.476 0.006 -0.001 0.010
H -2.382 -0.514 -1.523 0.023 0.001 -0.003
H -0.897 -0.353 -2.456 -0.008 0.000 0.019
H 1.233 -0.571 -0.520 0.009 0.016 -0.007
H 2.267 -2.441 0.734 0.019 0.002 0.005
H -1.437 -4.574 0.621 0.008 0.017 -0.006
H -2.473 -2.707 -0.634 0.009 0.006 0.004
H -2.484 -0.410 0.947 0.001 -0.009 0.003
H -3.555 0.693 0.039 0.005 -0.003 0.004
H -3.032 1.109 1.680 -0.001 -0.001 0.003

FC(F)(F)/C=C\C=C/c1ccccc1

Energy above the relaxed shape: 5.571 eV

23
positions, forces
F 2.997 2.961 -0.290 0.231 -0.565 -0.107
C 1.847 3.563 0.048 3.641 3.337 -3.663
F 1.443 4.213 -1.069 -0.639 -0.660 -1.414
F 2.137 4.560 0.800 1.452 2.254 2.657
C 0.917 2.803 0.635 -7.928 -6.857 6.318
C 0.375 1.512 0.232 0.480 4.980 2.529
C 0.746 1.031 -0.998 -1.103 -3.983 -5.141
C 0.252 -0.293 -1.495 0.484 5.797 8.846
C -0.427 -1.223 -0.552 4.997 2.027 3.162
C -1.323 -1.987 -1.094 -1.640 1.079 -6.733
C -2.026 -2.864 -0.454 -4.101 -6.726 6.561
C -1.821 -3.210 0.941 4.423 5.520 -0.372
C -0.723 -2.326 1.717 -2.616 -1.889 -6.056
C 0.017 -1.476 0.894 -9.433 -4.620 -4.946
H 0.492 3.180 1.793 1.448 -0.903 -3.821
H -0.473 1.100 0.834 1.245 0.169 -0.542
H 1.208 1.747 -1.789 -0.528 -1.532 1.672
H 0.541 -0.541 -2.375 1.303 -1.884 -5.758
H -1.558 -1.839 -2.226 0.420 -0.206 2.049
H -2.845 -3.535 -0.779 0.685 0.842 -1.001
H -2.225 -3.952 1.545 -1.247 -1.254 0.312
H -0.489 -2.615 2.674 0.622 -0.230 2.068
H 0.726 -0.988 1.192 7.803 5.301 3.378

NC(Cl)Cl

Energy above the relaxed shape: 0.126 eV

7
positions, forces
N -0.874 -0.390 -0.305 -0.997 0.216 -1.082
C 0.252 0.007 0.384 1.803 -0.469 -1.924
Cl 1.507 -1.298 0.317 -0.645 0.519 0.199
Cl 1.065 1.515 -0.297 -0.207 -0.190 0.243
H -1.576 0.357 -0.294 0.315 -0.450 0.140
H -0.640 -0.558 -1.280 -0.126 -0.136 0.167
H 0.015 0.222 1.359 -0.143 0.511 2.256

CC(=O)c1cc(C#N)[nH]n1

Energy above the relaxed shape: 8.969 eV

15
positions, forces
C 1.095 1.579 -1.888 -3.261 3.215 3.695
C 0.854 0.200 -1.220 7.929 0.756 -14.007
O 1.412 -0.710 -1.978 -2.053 1.685 3.577
C 0.150 -0.055 -0.167 0.730 8.168 -3.347
C 0.048 -1.097 0.361 -2.911 -25.091 6.167
C -0.920 -1.168 1.302 -0.999 5.234 4.377
C -1.499 -1.925 2.341 0.491 -3.451 0.808
N -1.780 -2.783 3.107 0.145 2.012 -1.288
N -1.108 0.350 1.580 10.046 -16.271 -21.952
N -0.450 0.796 0.462 -4.890 10.818 6.324
H 0.020 2.156 -2.026 2.436 -1.542 0.201
H 1.487 2.214 -0.994 -0.277 -0.633 -1.605
H 1.687 1.789 -2.785 -0.066 -1.236 0.423
H 0.180 -2.378 -0.001 0.575 4.307 0.531
H -1.386 0.770 2.183 -7.897 12.028 16.100

COc1ccc(CO[P@@](=O)(O)OP(=O)(O)O)cc1

Energy above the relaxed shape: 3.333 eV

30
positions, forces
C -1.424 -3.767 -1.347 1.576 -4.096 4.913
O -1.514 -3.243 0.076 0.202 2.053 -3.164
C -1.508 -1.837 0.064 0.275 0.421 4.119
C -1.355 -0.904 -0.970 -0.206 -17.314 -4.546
C -1.387 0.279 -0.841 0.976 15.787 -0.138
C -1.411 0.907 0.370 -0.711 0.666 2.441
C -1.305 2.379 0.555 -1.422 0.714 1.812
O -0.020 2.830 1.138 -1.437 -0.641 -0.011
P 1.220 2.417 0.350 2.812 4.097 2.203
O 1.123 2.502 -1.091 -0.026 -0.835 -1.444
O 2.295 3.525 1.008 -1.189 -2.604 -1.056
O 1.725 1.014 0.880 -1.720 0.574 0.496
P 2.974 0.471 0.118 4.400 -2.519 4.951
O 4.145 1.305 0.429 -0.960 -0.229 -0.856
O 3.189 -1.006 0.750 -0.184 1.109 -0.138
O 2.522 0.114 -1.236 -2.374 1.348 -5.353
C -1.596 0.108 1.498 0.378 0.964 0.847
C -1.586 -1.237 1.408 -0.114 -2.496 -4.164
H -1.465 -4.937 -1.108 0.027 2.565 -0.933
H -0.485 -3.545 -1.786 0.791 0.385 -0.262
H -2.216 -3.477 -1.901 -2.546 1.004 -1.636
H -1.286 -1.400 -1.995 -0.020 0.984 1.208
H -1.215 1.012 -1.668 -0.309 -1.031 0.319
H -1.501 2.900 -0.358 0.266 0.425 -0.573
H -2.047 2.767 1.332 0.977 -0.675 -1.078
H 3.184 3.100 0.979 -0.470 0.317 -0.020
H 2.477 -1.653 0.646 0.157 0.503 -0.161
H 2.016 0.905 -1.676 0.960 -1.470 0.826
H -1.691 0.503 2.499 0.076 0.510 -0.035
H -1.682 -1.946 2.169 -0.180 -0.515 1.435

COP(=O)(OC)O[C@@H]1CCC[C@H]1CO

Energy above the relaxed shape: 7.105 eV

31
positions, forces
C 2.631 -1.389 2.197 1.317 7.673 -1.487
O 2.470 -1.056 0.839 -3.572 3.573 -3.425
P 1.591 0.497 0.462 10.727 -6.629 -1.401
O 1.073 0.992 1.602 -5.505 3.743 8.739
O 2.820 1.293 -0.003 0.798 1.341 -1.087
C 2.633 2.734 -0.113 0.219 -0.825 3.452
O 0.839 0.254 -0.760 -2.044 -1.521 -3.052
C -0.231 -0.621 -0.606 -7.035 7.854 -8.101
C -0.756 -0.833 -2.141 1.811 5.210 0.122
C -2.172 -0.873 -2.209 -6.318 -4.262 2.633
C -2.684 0.112 -1.135 -0.965 2.436 -4.666
C -1.616 0.081 -0.179 3.608 3.529 5.740
C -2.056 -0.531 1.155 0.554 -6.308 -3.696
O -1.038 -1.028 1.978 2.173 5.034 1.212
H 1.797 -1.219 2.743 -2.555 -0.258 1.853
H 3.416 -0.649 2.466 -0.289 -0.691 1.041
H 3.037 -2.230 2.057 2.613 -6.979 0.484
H 3.617 3.107 -0.185 0.949 0.571 -0.515
H 2.032 2.949 -0.941 -0.922 0.559 -1.023
H 2.248 3.110 0.911 0.134 -0.463 -1.887
H -0.226 -1.497 -0.285 1.863 -7.236 3.803
H -0.311 -1.639 -2.491 2.193 -3.591 -2.106
H -0.496 0.108 -2.794 0.394 -1.572 1.368
H -2.812 -0.891 -3.119 1.267 0.503 0.126
H -2.578 -1.913 -1.721 1.145 1.620 -1.078
H -3.764 0.098 -0.821 1.293 -0.567 -0.020
H -2.580 1.101 -1.732 -0.466 -0.997 1.132
H -1.326 1.232 0.079 -0.321 -2.429 -0.416
H -2.829 -0.045 1.590 -2.130 1.757 1.722
H -2.511 -1.623 0.775 0.376 2.554 0.829
H -0.500 -0.095 2.181 -1.313 -3.628 -0.298

C#CCCOC=O

Energy above the relaxed shape: 0.320 eV

13
positions, forces
C -1.288 0.786 2.689 0.029 -0.013 -0.022
C -0.512 0.463 1.826 -0.047 0.006 -0.149
C 0.395 0.093 0.742 0.405 -0.956 0.550
C -0.186 0.362 -0.599 -0.593 5.466 -0.201
O 0.732 0.211 -1.663 0.130 -0.901 -0.024
C 0.785 -1.055 -2.088 0.374 -0.216 -0.458
O 0.133 -1.967 -1.660 0.044 0.030 0.022
H -1.962 1.061 3.460 -0.010 0.006 0.019
H 0.584 -0.980 0.768 0.177 -0.087 0.371
H 1.348 0.608 0.866 -0.050 0.018 -0.105
H -0.405 1.536 -0.654 0.293 -2.370 0.199
H -1.122 -0.089 -0.785 -0.724 -0.939 -0.174
H 1.518 -1.136 -2.894 -0.027 -0.044 -0.031

CC(C)(C)[C@@H]1CC[C@@H](F)C1

Energy above the relaxed shape: 7.293 eV

27
positions, forces
C -1.176 2.040 -0.149 5.629 -2.732 0.580
C -0.502 0.829 0.471 -1.099 9.965 11.436
C 0.867 1.239 1.057 -3.960 4.136 5.986
C -1.366 0.578 1.793 0.325 -2.696 -0.606
C -0.187 -0.236 -0.135 -5.816 -9.524 -10.361
C 0.316 -1.511 0.294 -2.812 -2.269 8.268
C 0.940 -2.266 -0.728 6.534 0.883 0.187
C 0.833 -1.379 -1.850 -0.039 -3.882 -5.878
F -0.360 -1.961 -2.590 0.454 1.050 0.518
C 0.504 -0.069 -1.381 4.955 3.804 -4.262
H -0.640 2.338 -0.964 1.927 1.472 -1.904
H -1.989 1.798 -0.560 -6.894 -2.339 -2.845
H -1.349 2.749 0.517 -0.298 3.153 2.912
H 1.445 1.770 0.479 3.399 2.102 -3.650
H 0.592 2.290 1.852 0.628 -2.807 -1.871
H 1.398 0.667 1.774 0.229 -1.133 0.148
H -2.319 0.166 1.438 -0.122 0.102 0.178
H -1.555 1.422 2.415 0.096 0.868 0.061
H -0.939 -0.233 2.477 -0.272 1.024 -1.006
H -1.353 -0.615 -0.581 2.288 0.628 0.478
H -0.509 -2.158 0.835 1.258 1.364 -0.955
H 0.942 -1.245 1.151 0.606 -0.736 0.026
H 0.830 -3.287 -0.897 -0.834 -1.433 -0.150
H 2.129 -2.141 -0.490 -2.232 -0.690 -0.491
H 1.587 -1.602 -2.701 -0.838 1.176 1.651
H 0.245 0.479 -2.316 -1.279 0.043 1.111
H 1.561 0.528 -1.286 -1.833 -1.531 0.438